Calculated geometry (isolated molecules, Å, at the energy minimum)

**NCc1ccc2cccc(CN)c2c1, C12H14N2**

Rotational constants (GHz): 1.070, 0.520, 0.368

28
NCc1ccc2cccc(CN)c2c1
N -0.1588 -4.0716 0.1504
C -0.9131 -3.0277 -0.5438
C -0.7274 -1.7025 0.1434
C -0.9995 -1.5892 1.5289
C -0.8590 -0.3865 2.1652
C -0.4291 0.7682 1.4624
C -0.2915 2.0178 2.1145
C 0.1174 3.1221 1.4154
C 0.4186 3.0159 0.0407
C 0.3089 1.8211 -0.6308
C 0.7087 1.7309 -2.0821
N 1.9910 1.0645 -2.3311
C -0.1365 0.6646 0.0779
C -0.3021 -0.5982 -0.5519
H -0.3141 -4.9688 -0.2889
H 0.8325 -3.8786 0.0899
H -0.6486 -2.9152 -1.6006
H -1.9674 -3.3091 -0.5043
H -1.3123 -2.4702 2.0719
H -1.0762 -0.2980 3.2221
H -0.5187 2.0844 3.1703
H 0.2136 4.0775 1.9117
H 0.7465 3.8955 -0.4991
H -0.0571 1.2121 -2.6593
H 0.7757 2.7382 -2.4917
H 1.9781 0.1360 -1.9276
H 2.7232 1.5642 -1.8418
H -0.1027 -0.6974 -1.6117

**NCc1ccc2cccc(CO)c2c1, C12H13NO**

Rotational constants (GHz): 1.066, 0.525, 0.368

27
NCc1ccc2cccc(CO)c2c1
N -3.2699 -2.0480 1.2295
C -2.9703 -1.1221 0.1363
C -1.4837 -1.0169 -0.0666
C -0.7207 -2.1958 -0.2561
C 0.6329 -2.1240 -0.4401
C 1.3021 -0.8736 -0.4447
C 2.7039 -0.7881 -0.6306
C 3.3332 0.4282 -0.6330
C 2.5813 1.6093 -0.4538
C 1.2191 1.5710 -0.2718
C 0.4572 2.8529 -0.0860
O -0.1202 2.9779 1.2101
C 0.5473 0.3121 -0.2570
C -0.8543 0.2027 -0.0607
H -4.2699 -2.1423 1.3446
H -2.9055 -1.6794 2.0986
H -3.4294 -1.5276 -0.7677
H -3.3762 -0.1157 0.2823
H -1.2265 -3.1510 -0.2357
H 1.2160 -3.0245 -0.5841
H 3.2676 -1.7012 -0.7707
H 4.4029 0.4903 -0.7740
H 3.0852 2.5676 -0.4673
H 1.1207 3.6959 -0.2937
H -0.3798 2.9111 -0.7806
H 0.5686 2.7921 1.8518
H -1.4317 1.0990 0.1210

**NCc1ccc2cccc(S)c2c1, C11H11NS**

Rotational constants (GHz): 1.130, 0.510, 0.360

24
NCc1ccc2cccc(S)c2c1
N -0.7450 -1.4774 3.4698
C -0.3346 -2.0337 2.1804
C 0.0514 -0.9297 1.2349
C 1.0215 0.0213 1.6348
C 1.3775 1.0411 0.7960
C 0.7961 1.1669 -0.4913
C 1.1461 2.2348 -1.3519
C 0.5766 2.3425 -2.5927
C -0.3492 1.3744 -3.0328
C -0.7179 0.3295 -2.2174
S -1.9516 -0.7852 -2.8318
C -0.1641 0.2071 -0.9083
C -0.5258 -0.8255 -0.0062
H -0.9573 -2.2210 4.1213
H -1.5900 -0.9326 3.3557
H -1.0962 -2.6581 1.7016
H 0.5349 -2.6683 2.3630
H 1.4571 -0.0619 2.6207
H 2.1114 1.7740 1.1051
H 1.8714 2.9620 -1.0123
H 0.8460 3.1565 -3.2504
H -0.7674 1.4411 -4.0271
H -1.3015 -1.9240 -2.5625
H -1.2894 -1.5336 -0.2984

**NCc1ccc2cccc([N+](=O)[O-])c2c1, C11H10N2O2**

Rotational constants (GHz): 0.965, 0.460, 0.321

25
NCc1ccc2cccc([N+](=O)[O-])c2c1
N 3.0023 -1.9970 1.6522
C 2.4524 -0.6473 1.7716
C 1.1096 -0.5692 1.0973
C 0.1120 -1.5206 1.4237
C -1.1220 -1.4516 0.8422
C -1.4278 -0.4393 -0.1036
C -2.7139 -0.3616 -0.6868
C -3.0280 0.6291 -1.5808
C -2.0580 1.5835 -1.9315
C -0.7999 1.4997 -1.3953
N 0.1584 2.5126 -1.8533
O 1.3244 2.1743 -2.0088
O -0.2746 3.6336 -2.0792
C -0.4222 0.5024 -0.4563
C 0.8472 0.4106 0.1739
H 3.2087 -2.2002 0.6827
H 3.8733 -2.0663 2.1605
H 3.0974 0.1359 1.3613
H 2.3288 -0.4387 2.8362
H 0.3496 -2.3018 2.1316
H -1.8912 -2.1692 1.0954
H -3.4528 -1.1003 -0.4067
H -4.0135 0.6846 -2.0184
H -2.2810 2.3810 -2.6233
H 1.6206 1.1159 -0.0846